Geometry, calculated (gas phase, Å, at the energy minimum):

30
C9H17N3O
H 0.420 -2.826 -2.683
C 0.398 -0.651 -0.194
H -0.873 -0.960 -1.864
H -0.380 2.649 -0.362
O -1.805 2.347 1.799
N 0.800 0.214 -2.425
H 1.469 -0.493 -0.020
H 0.516 2.268 -2.663
C 0.215 -0.885 -1.685
H -1.693 1.161 4.299
H -0.991 -1.979 0.421
H -1.416 0.464 0.044
C -0.345 0.585 0.243
C 0.183 1.749 -0.602
H 1.912 -2.144 -2.028
N 0.021 -1.911 0.437
H -0.983 1.380 -2.368
C 0.080 1.449 -2.093
C -0.816 1.629 3.856
H 1.507 -3.321 -0.058
H 0.747 0.044 -3.420
H 1.230 1.917 -0.338
C 0.577 -2.940 -0.477
H 0.349 0.103 2.175
N -0.165 0.801 1.666
H -0.774 2.657 4.206
H -0.116 -3.775 -0.551
C -0.985 1.637 2.357
C 0.843 -2.262 -1.853
H 0.075 1.096 4.180

Structure: CC(=O)N[C@H]1CCN[C@H]2CCN[C@@H]21

11
C4H5ClS
H -1.220 1.104 -1.625
H -1.604 0.683 1.188
S 0.714 -1.600 -1.901
Cl -0.053 2.431 1.201
C -0.689 0.615 -0.824
C 0.144 -0.438 -0.741
H 1.341 -0.014 1.061
C 0.347 -0.330 0.755
C -0.670 0.842 0.658
H 1.670 -2.109 -1.118
H 0.021 -1.186 1.345

Structure: SC1=C[C@H](Cl)C1

21
C5H8N4O4
H 0.066 3.455 2.503
H 1.258 -0.033 -1.651
N 0.106 1.659 -0.082
O -1.918 3.681 1.937
C 0.382 -0.497 -1.209
H 0.169 -4.025 -1.421
C 0.720 -1.892 -0.714
O 0.903 -3.897 -2.042
H -0.798 -2.138 0.458
H -0.420 -0.542 -1.944
N -0.935 0.895 1.728
N -0.669 -0.132 0.961
C -0.578 3.359 1.625
C -0.459 1.977 1.077
H -2.242 3.023 2.556
H -0.243 4.068 0.873
C 1.379 -2.669 -1.852
O -0.411 -2.617 -0.286
O 2.269 -2.201 -2.505
N -0.043 0.345 -0.099
H 1.464 -1.817 0.086

Structure: O=C(O)[C@H](O)Cn1nnc(CO)n1

16
C4H6F2N2O2
H -0.897 -1.351 2.345
H -0.293 -2.917 1.856
H -0.537 1.547 -1.240
F 1.602 1.218 -2.565
H -1.548 2.288 1.749
O 0.357 -2.129 -0.442
F 1.938 1.441 -0.415
C -0.446 -0.012 0.213
H 1.878 -0.324 -1.335
O -1.184 1.960 0.924
N -0.496 -1.956 1.654
C -0.157 -1.469 0.445
H -0.522 -0.108 -1.900
C 1.374 0.638 -1.358
N -0.952 0.623 1.201
C -0.118 0.550 -1.133

Structure: NC(=O)/C(CC(F)F)=N/O

24
C11H11ClS
C 0.338 0.697 1.428
C -2.170 2.856 -0.401
C -1.199 0.253 -0.506
H 1.502 -0.632 -0.664
C 2.137 -3.165 -0.829
C -0.698 1.130 0.465
H -2.558 3.862 -0.368
C -1.204 2.437 0.497
H 1.197 -0.999 2.359
H 2.717 -0.325 0.570
H -2.540 -0.018 -2.166
Cl -3.846 2.479 -2.482
H -0.060 -1.407 1.194
H 2.444 -4.200 -0.824
H -0.827 3.120 1.244
S 1.054 1.724 2.477
C -2.163 0.662 -1.417
H 2.710 -2.811 1.150
H 1.715 -2.774 -1.746
H -0.837 -0.762 -0.569
C 0.783 -0.742 1.386
C 1.864 -0.957 0.313
C -2.643 1.962 -1.357
C 2.281 -2.391 0.246

Structure: C=CCCC(=S)c1ccc(Cl)cc1

19
C4H8F3NO2Si
H -1.616 0.802 -2.051
C 1.159 1.768 1.344
H 0.569 0.435 -3.089
C -0.790 -1.413 -0.035
F 2.338 2.327 1.067
F 1.357 0.450 1.436
H 0.550 -1.816 -1.519
C -0.635 -2.799 0.526
Si -0.199 0.486 -1.841
H -0.832 1.675 0.639
H 0.360 -2.899 0.959
F 0.773 2.207 2.547
N -0.073 -1.111 -1.163
H -0.744 -3.550 -0.255
H -1.378 -2.956 1.300
O 0.522 1.643 -0.943
O -1.500 -0.563 0.477
C 0.110 2.115 0.313
H 0.028 3.200 0.287

Structure: CC(=O)N[SiH2]OCC(F)(F)F